## Conformers, computed (isolated molecules, atoms numbered as in the SMILES, hydrogens last, machine-learned potential, ±0.4 kJ/mol)

### CC(C)(C)[P@H]Cc1ccc([N+](=O)[O-])cc1

conformer	shape	ΔE (kJ/mol)
1	C1-C2-P5-C6 -83°; C2-P5-C6-C7 74°; P5-C6-C7-C8 -122°; C9-C10-N11-O12 -2°	0.00
2	C1-C2-P5-C6 49°; C2-P5-C6-C7 -170°; P5-C6-C7-C8 -82°; C9-C10-N11-O12 -1°	0.59
3	C1-C2-P5-C6 -67°; C2-P5-C6-C7 -163°; P5-C6-C7-C8 -78°; C9-C10-N11-O12 -179°	0.67

### CO[C@H](CO)[C@H]1CC[C@](C#N)(NC(=O)c2cc(C(F)F)on2)[C@H]1C

conformer	shape	ΔE (kJ/mol)
1	C1-O2-C3-C4 -78°; O2-C3-C4-O5 -57°; C3-C4-O5-H31 47°; O2-C3-C6-C7 -176°; C8-C9-N12-C13 65°	0.00
2	C1-O2-C3-C4 -83°; O2-C3-C4-O5 164°; C3-C4-O5-H31 180°; O2-C3-C6-C7 -175°; C8-C9-N12-C13 64°	9.43
3	C1-O2-C3-C4 -88°; O2-C3-C4-O5 169°; C3-C4-O5-H31 177°; O2-C3-C6-C7 -79°; C8-C9-N12-C13 -52°	16.31
4	C1-O2-C3-C4 -100°; O2-C3-C4-O5 50°; C3-C4-O5-H31 -65°; O2-C3-C6-C7 176°; C8-C9-N12-C13 179°	16.68
5	C1-O2-C3-C4 -85°; O2-C3-C4-O5 155°; C3-C4-O5-H31 -179°; O2-C3-C6-C7 171°; C8-C9-N12-C13 -58°	16.79

### Nc1ccc(C(=O)C(=O)C(F)(F)F)cc1

conformer	shape	ΔE (kJ/mol)
1	H16-N1-C2-C3 161°; C4-C5-C6-O7 -175°; C5-C6-C8-O9 43°; C6-C8-C10-F11 -79°	0.00
2	H16-N1-C2-C3 -161°; C4-C5-C6-O7 179°; C5-C6-C8-O9 -77°; C6-C8-C10-F11 146°	5.40

### CC[C@]1(NN)CC[C@H](/C=N/O)[C@@H](S(N)(=O)=O)C1

conformer	shape	ΔE (kJ/mol)
1	C1-C2-C3-N4 55°; C2-C3-N4-N5 63°; C3-N4-N5-H24 94°; C7-C8-C9-N10 5°; C9-N10-O11-H32 180°; C2 on C3 equatorial; N4 on C3 axial; C9 on C8 axial; S13 on C12 axial; hydrogen bond N4-H···O16 2.19 Å	0.00
2	C1-C2-C3-N4 57°; C2-C3-N4-N5 73°; C3-N4-N5-H24 26°; C7-C8-C9-N10 -1°; C9-N10-O11-H32 -179°; C2 on C3 equatorial; N4 on C3 axial; C9 on C8 axial; S13 on C12 axial	3.67
3	C1-C2-C3-N4 53°; C2-C3-N4-N5 71°; C3-N4-N5-H24 -74°; C7-C8-C9-N10 117°; C9-N10-O11-H32 -180°; C2 on C3 equatorial; N4 on C3 axial; C9 on C8 axial; S13 on C12 axial; hydrogen bond N4-H···O16 2.01 Å	5.38
4	C1-C2-C3-N4 -176°; C2-C3-N4-N5 56°; C3-N4-N5-H24 -132°; C7-C8-C9-N10 114°; C9-N10-O11-H32 -178°; C2 on C3 equatorial; N4 on C3 axial; C9 on C8 axial; S13 on C12 axial; hydrogen bond N5-H···O16 2.22 Å	8.48
5	C1-C2-C3-N4 59°; C2-C3-N4-N5 47°; C3-N4-N5-H24 -106°; C7-C8-C9-N10 3°; C9-N10-O11-H32 -180°; C2 on C3 equatorial; N4 on C3 axial; C9 on C8 axial; S13 on C12 axial	9.49

### CC[C@]1(NN)CC[C@@H](/C=N/O)[C@H](S(N)(=O)=O)C1

conformer	shape	ΔE (kJ/mol)
1	C1-C2-C3-N4 -56°; C2-C3-N4-N5 -55°; C3-N4-N5-H24 -155°; C7-C8-C9-N10 -115°; C9-N10-O11-H32 -177°; C2 on C3 equatorial; N4 on C3 axial; C9 on C8 equatorial; S13 on C12 equatorial	0.00
2	C1-C2-C3-N4 -51°; C2-C3-N4-N5 -54°; C3-N4-N5-H24 31°; C7-C8-C9-N10 -114°; C9-N10-O11-H32 -177°; C2 on C3 equatorial; N4 on C3 axial; C9 on C8 equatorial; S13 on C12 equatorial	1.74
3	C1-C2-C3-N4 -179°; C2-C3-N4-N5 -60°; C3-N4-N5-H24 -152°; C7-C8-C9-N10 -120°; C9-N10-O11-H32 -180°; C2 on C3 equatorial; N4 on C3 axial; C9 on C8 equatorial; S13 on C12 equatorial	4.03
4	C1-C2-C3-N4 53°; C2-C3-N4-N5 52°; C3-N4-N5-H24 87°; C7-C8-C9-N10 19°; C9-N10-O11-H32 179°; C2 on C3 equatorial; N4 on C3 axial; C9 on C8 equatorial; S13 on C12 equatorial	9.71
5	C1-C2-C3-N4 -177°; C2-C3-N4-N5 73°; C3-N4-N5-H24 34°; C7-C8-C9-N10 18°; C9-N10-O11-H32 -179°; C2 on C3 equatorial; N4 on C3 axial; C9 on C8 equatorial; S13 on C12 equatorial	22.58

### N#C[C@H]1CCC(=O)N1

conformer	shape	ΔE (kJ/mol)
1	differs in other angles	0.00
2	differs in other angles	2.24